Relaxed molecules: calculated positions (nm); atoms in the order of the SMILES, hydrogens last

atom x y z
N1 0.0900 -0.4748 0.1048
C2 0.1644 -0.4053 0.0501
C3 0.2571 -0.3154 -0.0185
C4 0.2142 -0.1712 -0.0150
C5 0.1028 -0.1258 0.0424
C6 0.0594 0.0155 0.0432
C7 0.1126 0.1163 -0.0541
C8 -0.0291 0.0664 -0.0683
C9 -0.1431 0.1548 -0.0364
C10 -0.2285 0.1490 0.0703
C11 -0.3291 0.2496 0.0670
C12 -0.3185 0.3300 -0.0428
S13 -0.1863 0.2845 -0.1416
H14 0.3554 -0.3266 0.0275
H15 0.2670 -0.3494 -0.1217
H16 0.2822 -0.1025 -0.0637
H17 0.0368 -0.1962 0.0921
H18 0.0337 0.0544 0.1410
H19 0.1257 0.2174 -0.0185
H20 0.1841 0.0839 -0.1282
H21 -0.0449 -0.0037 -0.1493
H22 -0.2194 0.0747 0.1481
H23 -0.4055 0.2614 0.1422
H24 -0.3808 0.4134 -0.0704

SMILES: N#CC/C=C/[C@H]1C[C@@H]1c1cccs1

atom x y z
C1 -0.1743 0.1706 -0.1118
C2 -0.1624 0.0217 -0.1417
C3 -0.1971 -0.0611 -0.0214
N4 -0.1430 -0.1973 -0.0154
C5 -0.0955 -0.0975 0.0815
C6 0.0467 -0.0549 0.0720
C7 0.1341 -0.1119 -0.0202
C8 0.2660 -0.0689 -0.0292
C9 0.3089 0.0314 0.0556
F10 0.4363 0.0736 0.0473
C11 0.2253 0.0897 0.1491
C12 0.0937 0.0456 0.1566
H13 -0.1055 0.1993 -0.0322
H14 -0.1511 0.2303 -0.1998
H15 -0.2753 0.1962 -0.0797
H16 -0.0610 -0.0025 -0.1732
H17 -0.2286 -0.0060 -0.2240
H18 -0.2979 -0.0470 0.0163
H19 -0.2087 -0.2601 0.0292
H20 -0.1330 -0.1060 0.1829
H21 0.0974 -0.1904 -0.0848
H22 0.3350 -0.1122 -0.1002
H23 0.2631 0.1674 0.2139
H24 0.0269 0.0901 0.2292

SMILES: CC[C@H]1N[C@H]1c1ccc(F)cc1